## Vibrations (computed, isolated molecules, harmonic)

### ON[C@H]1CC[C@H]2CC[C@@H](C(F)F)[C@@H]2c2cc(O)ncc21, C14H18F2N2O2

Vibrational wavenumbers, cm⁻¹: 23, 50, 69, 81, 90, 127, 141, 168, 188, 217, 224, 243, 285, 298, 313, 330, 371, 379, 425, 429, 460, 466, 474, 514, 518, 540, 570, 610, 637, 652, 690, 710, 749, 776, 826, 854, 858, 880, 891, 914, 922, 938, 952, 970, 981, 1007, 1028, 1044, 1055, 1062, 1090, 1097, 1117, 1130, 1143, 1160, 1175, 1194, 1198, 1214, 1232, 1248, 1264, 1274, 1286, 1302, 1309, 1322, 1326, 1337, 1349, 1356, 1362, 1366, 1377, 1390, 1395, 1413, 1415, 1422, 1433, 1472, 1484, 1490, 1496, 1502, 1508, 1534, 1619, 1668, 2997, 3000, 3021, 3029, 3049, 3050, 3063, 3068, 3078, 3088, 3094, 3106, 3116, 3169, 3229, 3465, 3789, 3830
Zero-point energy: 198.3 kcal/mol
Entropy at 298.15 K (vibrations below 60 cm^-1 counted as 60): 554.5 J/(mol K)
Rotational constants (GHz): 0.413, 0.298, 0.242

### ON[C@H]1CC[C@@H]2CC[C@H](C(F)F)[C@H]2c2cc(O)ncc21, C14H18F2N2O2

Vibrational wavenumbers, cm⁻¹: 32, 56, 80, 86, 102, 129, 143, 171, 194, 212, 239, 241, 268, 297, 302, 328, 364, 383, 412, 430, 462, 483, 493, 514, 517, 539, 563, 607, 608, 651, 686, 714, 747, 774, 825, 854, 857, 873, 894, 918, 920, 940, 964, 971, 1001, 1009, 1032, 1046, 1060, 1074, 1084, 1106, 1125, 1128, 1136, 1157, 1165, 1183, 1201, 1203, 1227, 1245, 1262, 1264, 1285, 1298, 1309, 1315, 1326, 1331, 1347, 1351, 1358, 1359, 1372, 1386, 1391, 1406, 1420, 1421, 1430, 1468, 1486, 1492, 1496, 1504, 1508, 1532, 1622, 1668, 2986, 3005, 3014, 3022, 3046, 3049, 3052, 3062, 3079, 3088, 3095, 3107, 3112, 3198, 3223, 3498, 3790, 3826
Zero-point energy: 198.3 kcal/mol
Entropy at 298.15 K (vibrations below 60 cm^-1 counted as 60): 552.6 J/(mol K)
Rotational constants (GHz): 0.415, 0.277, 0.220

### ON[C@H]1CC[C@H]2CCC[C@H]21, C8H15NO

Vibrational wavenumbers, cm⁻¹: 72, 99, 169, 220, 242, 297, 304, 373, 423, 519, 540, 584, 595, 684, 779, 819, 872, 903, 907, 919, 936, 944, 968, 1005, 1023, 1032, 1041, 1068, 1092, 1107, 1147, 1195, 1203, 1219, 1228, 1244, 1277, 1305, 1308, 1318, 1329, 1338, 1344, 1350, 1356, 1366, 1384, 1410, 1489, 1493, 1495, 1499, 1507, 1517, 2988, 3023, 3036, 3040, 3042, 3050, 3064, 3080, 3090, 3095, 3096, 3099, 3107, 3477, 3836
Zero-point energy: 142.9 kcal/mol
Entropy at 298.15 K (vibrations below 60 cm^-1 counted as 60): 392.0 J/(mol K)
Rotational constants (GHz): 2.085, 1.127, 0.835

### ON[C@H]1CC[C@@H]2CCC[C@@H]21, C8H15NO

Vibrational wavenumbers, cm⁻¹: 66, 113, 183, 196, 241, 298, 315, 378, 405, 482, 560, 566, 588, 708, 800, 833, 868, 889, 912, 919, 932, 949, 967, 1003, 1021, 1028, 1051, 1072, 1088, 1100, 1165, 1195, 1198, 1207, 1226, 1245, 1281, 1289, 1309, 1315, 1325, 1338, 1344, 1349, 1357, 1366, 1378, 1416, 1490, 1491, 1493, 1498, 1510, 1512, 2977, 3027, 3036, 3038, 3040, 3042, 3057, 3074, 3082, 3091, 3100, 3106, 3112, 3465, 3843
Zero-point energy: 142.8 kcal/mol
Entropy at 298.15 K (vibrations below 60 cm^-1 counted as 60): 392.4 J/(mol K)
Rotational constants (GHz): 2.402, 0.972, 0.785